# Effects of one substituent (computed, isolated molecules, 298.15 K, ±2 kJ/mol)

## Bond dissociation enthalpy

substituent: molecule; product; bond dissociation enthalpy (kJ/mol)
- methyl: Cc1ccc(C(=O)N=[N+]=[N-])cc1; Cc1c[c]c(C(=O)N=[N+]=[N-])cc1 + [H]; 475
- phenyl: [N-]=[N+]=NC(=O)c1ccc(-c2ccccc2)cc1; [N-]=[N+]=NC(=O)c1[c]cc(-c2ccccc2)cc1 + [H]; 475
- acetamido: CC(=O)Nc1ccc(C(=O)N=[N+]=[N-])cc1; CC(=O)Nc1c[c]c(C(=O)N=[N+]=[N-])cc1 + [H]; 475
- vinyl: C=Cc1ccc(C(=O)N=[N+]=[N-])cc1; C=Cc1c[c]c(C(=O)N=[N+]=[N-])cc1 + [H]; 475
- H: [N-]=[N+]=NC(=O)c1ccccc1; [N-]=[N+]=NC(=O)c1[c]cccc1 + [H]; 475
- hydroxy: [N-]=[N+]=NC(=O)c1ccc(O)cc1; [N-]=[N+]=NC(=O)c1[c]cc(O)cc1 + [H]; 475
- acetoxy: CC(=O)Oc1ccc(C(=O)N=[N+]=[N-])cc1; CC(=O)Oc1c[c]c(C(=O)N=[N+]=[N-])cc1 + [H]; 476
- formyl: [N-]=[N+]=NC(=O)c1ccc(C=O)cc1; [N-]=[N+]=NC(=O)c1[c]cc(C=O)cc1 + [H]; 476

- carboxy: N#CC[SiH2]C(=O)O; N#CC[SiH]C(=O)O + [H]; 385
- 4-fluorophenyl: N#CC[SiH2]c1ccc(F)cc1; N#CC[SiH]c1ccc(F)cc1 + [H]; 387
- H: N#CC[SiH3]; N#CC[SiH2] + [H]; 389
- oxiranyl: N#CC[SiH2]C1CO1; N#CC[SiH]C1CO1 + [H]; 391
- isopropyl: CC(C)[SiH2]CC#N; CC(C)[SiH]CC#N + [H]; 391
- fluoromethyl: N#CC[SiH2]CF; N#CC[SiH]CF + [H]; 392
- nitro: N#CC[SiH2][N+](=O)[O-]; N#CC[SiH][N+](=O)[O-] + [H]; 393
- methoxy: CO[SiH2]CC#N; CO[SiH]CC#N + [H]; 395

## Hydrolysis of the nitrate with O

substituent: molecule; product; reaction enthalpy (kJ/mol)
- methylsulfinyl: CS(=O)CO[N+](=O)[O-]; CS(=O)CO + O[N+](=O)[O-]; -7
- trifluoromethoxy: O=[N+]([O-])OCOC(F)(F)F; OCOC(F)(F)F + O[N+](=O)[O-]; 1
- formyl: O=CCO[N+](=O)[O-]; O=CCO + O[N+](=O)[O-]; 4
- acetyl: CC(=O)CO[N+](=O)[O-]; CC(=O)CO + O[N+](=O)[O-]; 5
- bromo: O=[N+]([O-])OCBr; OCBr + O[N+](=O)[O-]; 6
- carbamoyl: NC(=O)CO[N+](=O)[O-]; NC(=O)CO + O[N+](=O)[O-]; 10
- carboxymethyl: O=C(O)CCO[N+](=O)[O-]; O=C(O)CCO + O[N+](=O)[O-]; 12
- cyanomethyl: N#CCCO[N+](=O)[O-]; N#CCCO + O[N+](=O)[O-]; 13
- methoxy: COCO[N+](=O)[O-]; COCO + O[N+](=O)[O-]; 14
- acetamido: CC(=O)NCO[N+](=O)[O-]; CC(=O)NCO + O[N+](=O)[O-]; 15
- mercapto: O=[N+]([O-])OCS; OCS + O[N+](=O)[O-]; 16
- 4-cyanophenyl: N#Cc1ccc(CO[N+](=O)[O-])cc1; N#Cc1ccc(CO)cc1 + O[N+](=O)[O-]; 22
- 2-thienyl: O=[N+]([O-])OCc1cccs1; OCc1cccs1 + O[N+](=O)[O-]; 22
- 2-furyl: O=[N+]([O-])OCc1ccco1; OCc1ccco1 + O[N+](=O)[O-]; 23
- isopropenyl: C=C(C)CO[N+](=O)[O-]; C=C(C)CO + O[N+](=O)[O-]; 23
- 4-methylphenyl: Cc1ccc(CO[N+](=O)[O-])cc1; Cc1ccc(CO)cc1 + O[N+](=O)[O-]; 26
- 4-methoxyphenyl: COc1ccc(CO[N+](=O)[O-])cc1; COc1ccc(CO)cc1 + O[N+](=O)[O-]; 27
- 4-fluorophenyl: O=[N+]([O-])OCc1ccc(F)cc1; OCc1ccc(F)cc1 + O[N+](=O)[O-]; 28
- dimethylphosphino: CP(C)CO[N+](=O)[O-]; CP(C)CO + O[N+](=O)[O-]; 29
- amino: NCO[N+](=O)[O-]; NCO + O[N+](=O)[O-]; 31